**Vibrations (calculated, gas phase, harmonic)**

O=C(c1nccc2nccc(Sc3ccccc3)c12)C1CCCC1, C20H18N2OS:

Vibrational wavenumbers, cm⁻¹: 15, 22, 32, 42, 50, 67, 85, 122, 148, 160, 171, 201, 215, 232, 262, 285, 291, 316, 374, 408, 421, 425, 468, 473, 490, 508, 537, 549, 561, 571, 622, 634, 664, 695, 705, 714, 742, 762, 774, 814, 822, 834, 849, 862, 868, 872, 885, 924, 938, 939, 949, 958, 988, 989, 994, 1001, 1011, 1016, 1036, 1045, 1051, 1079, 1086, 1097, 1109, 1116, 1149, 1167, 1174, 1195, 1201, 1202, 1236, 1242, 1262, 1270, 1294, 1304, 1308, 1315, 1336, 1349, 1350, 1352, 1358, 1373, 1388, 1437, 1465, 1476, 1493, 1497, 1501, 1515, 1517, 1519, 1589, 1603, 1623, 1631, 1632, 1746, 3036, 3042, 3052, 3058, 3061, 3094, 3100, 3107, 3116, 3167, 3183, 3190, 3193, 3197, 3199, 3203, 3210, 3219
Zero-point energy: 9.140 eV
Entropy at 298.15 K (vibrations below 60 cm^-1 counted as 60): 613.3 J/(mol K)
Rotational constants (GHz): 0.272, 0.220, 0.142

O=C(c1ncccn1)[C@@H]1CCCc2ccccc21, C15H14N2O:

Vibrational wavenumbers, cm⁻¹: 29, 37, 48, 83, 120, 148, 173, 204, 265, 308, 321, 364, 389, 400, 418, 448, 465, 505, 520, 582, 629, 640, 645, 712, 735, 756, 780, 789, 816, 828, 841, 873, 887, 916, 950, 969, 998, 1002, 1008, 1011, 1018, 1057, 1067, 1088, 1101, 1117, 1130, 1151, 1167, 1176, 1204, 1211, 1225, 1233, 1274, 1283, 1300, 1312, 1332, 1337, 1353, 1372, 1382, 1389, 1454, 1469, 1479, 1486, 1497, 1505, 1533, 1609, 1616, 1628, 1652, 1763, 3018, 3031, 3041, 3054, 3075, 3087, 3106, 3155, 3166, 3178, 3181, 3188, 3204, 3221
Zero-point energy: 7.085 eV
Entropy at 298.15 K (vibrations below 60 cm^-1 counted as 60): 498.8 J/(mol K)
Rotational constants (GHz): 0.617, 0.384, 0.322